Geometry of ClC/C=C/C=C\Oc1ccccc1, C11H11ClO, computed (gas phase, Å, at the energy minimum):

Rotational constants (GHz): 1.951, 0.200, 0.197

24
ClC/C=C/C=C\Oc1ccccc1 C11H11ClO
Cl 5.33 -2.37 -0.20
C 3.71 -2.90 -0.75
C 2.69 -2.67 0.30
C 1.66 -1.83 0.14
C 0.65 -1.60 1.15
C -0.41 -0.80 0.98
O -0.65 -0.19 -0.22
C -1.37 0.98 -0.20
C -1.34 1.86 0.88
C -2.08 3.04 0.81
C -2.82 3.35 -0.33
C -2.82 2.46 -1.40
C -2.10 1.28 -1.34
H 3.49 -2.34 -1.66
H 3.82 -3.95 -1.00
H 2.80 -3.22 1.22
H 1.56 -1.28 -0.79
H 0.73 -2.11 2.10
H -1.16 -0.63 1.75
H -0.74 1.64 1.75
H -2.06 3.73 1.64
H -3.39 4.27 -0.37
H -3.39 2.70 -2.29
H -2.09 0.58 -2.17